Electron affinities of radicals, computed (isolated molecules, 298.15 K, machine-learned potential, ±0.02 eV):

radical,anion,electron affinity (eV)
[C]#Cc1ncccc1O,[C-]#Cc1ncccc1O,3.688
C#Cc1ncccc1[O],C#Cc1ncccc1[O-],2.765
CSCC(F)[CH]C(C)=O,CSCC(F)[CH-]C(C)=O,2.315
[CH2]C(=O)CC(F)CSC,[CH2-]C(=O)CC(F)CSC,2.310
CN(C)C1CCC([S])C1,CN(C)C1CCC([S-])C1,2.164